Computed bond lengths and angles (isolated molecules, atoms numbered as in the SMILES, hydrogens last)

NCC(N)(O)CN:

| bond | length (Å) |
| --- | --- |
| N1-C2 | 1.465 |
| C2-C3 | 1.523 |
| C3-N4 | 1.446 |
| C3-O5 | 1.427 |
| C3-C6 | 1.518 |
| C6-N7 | 1.459 |
| N1-H8 | 1.011 |
| N1-H9 | 1.009 |
| C2-H10 | 1.092 |
| C2-H11 | 1.089 |
| N4-H12 | 1.014 |
| N4-H13 | 1.012 |
| O5-H14 | 0.965 |
| C6-H15 | 1.089 |
| C6-H16 | 1.095 |
| N7-H17 | 1.012 |
| N7-H18 | 1.009 |

| angle | value (degrees) |
| --- | --- |
| N1-C2-C3 | 108.4 |
| C2-C3-N4 | 109.1 |
| C2-C3-O5 | 108.2 |
| C2-C3-C6 | 111.3 |
| N4-C3-O5 | 113.2 |
| N4-C3-C6 | 109.0 |
| O5-C3-C6 | 106.0 |
| C3-C6-N7 | 109.2 |

NC[C@@](N)(O)CO:

| bond | length (Å) |
| --- | --- |
| N1-C2 | 1.465 |
| C2-C3 | 1.526 |
| C3-N4 | 1.433 |
| C3-O5 | 1.428 |
| C3-C6 | 1.529 |
| C6-O7 | 1.415 |
| N1-H8 | 1.012 |
| N1-H9 | 1.010 |
| C2-H10 | 1.089 |
| C2-H11 | 1.096 |
| N4-H12 | 1.012 |
| N4-H13 | 1.012 |
| O5-H14 | 0.966 |
| C6-H15 | 1.092 |
| C6-H16 | 1.090 |
| O7-H17 | 0.970 |

| angle | value (degrees) |
| --- | --- |
| N1-C2-C3 | 110.0 |
| C2-C3-N4 | 108.1 |
| C2-C3-O5 | 108.6 |
| C2-C3-C6 | 111.5 |
| N4-C3-O5 | 111.7 |
| N4-C3-C6 | 108.6 |
| O5-C3-C6 | 108.5 |
| C3-C6-O7 | 111.3 |

NC[C@@](N)(O)CS:

| bond | length (Å) |
| --- | --- |
| N1-C2 | 1.459 |
| C2-C3 | 1.528 |
| C3-N4 | 1.458 |
| C3-O5 | 1.404 |
| C3-C6 | 1.528 |
| C6-S7 | 1.811 |
| N1-H8 | 1.009 |
| N1-H9 | 1.012 |
| C2-H10 | 1.094 |
| C2-H11 | 1.091 |
| N4-H12 | 1.012 |
| N4-H13 | 1.014 |
| O5-H14 | 0.969 |
| C6-H15 | 1.090 |
| C6-H16 | 1.088 |
| S7-H17 | 1.337 |

| angle | value (degrees) |
| --- | --- |
| N1-C2-C3 | 107.4 |
| C2-C3-N4 | 107.5 |
| C2-C3-O5 | 109.2 |
| C2-C3-C6 | 112.4 |
| N4-C3-O5 | 108.5 |
| N4-C3-C6 | 114.3 |
| O5-C3-C6 | 104.7 |
| C3-C6-S7 | 115.3 |

NC[C@@](N)(O)Cc1ccccc1:

| bond | length (Å) |
| --- | --- |
| N1-C2 | 1.462 |
| C2-C3 | 1.538 |
| C3-N4 | 1.442 |
| C3-O5 | 1.418 |
| C3-C6 | 1.539 |
| C6-C7 | 1.501 |
| C7:C8 | 1.396 |
| C8:C9 | 1.392 |
| C9:C10 | 1.390 |
| C10:C11 | 1.392 |
| C11:C12 | 1.390 |
| C12:C7 | 1.396 |
| N1-H13 | 1.009 |
| N1-H14 | 1.011 |
| C2-H15 | 1.093 |
| C2-H16 | 1.090 |
| N4-H17 | 1.013 |
| N4-H18 | 1.012 |
| O5-H19 | 0.971 |
| C6-H20 | 1.092 |
| C6-H21 | 1.090 |
| C8-H22 | 1.083 |
| C9-H23 | 1.081 |
| C10-H24 | 1.081 |
| C11-H25 | 1.081 |
| C12-H26 | 1.081 |

| angle | value (degrees) |
| --- | --- |
| N1-C2-C3 | 110.9 |
| C2-C3-N4 | 107.6 |
| C2-C3-O5 | 108.5 |
| C2-C3-C6 | 112.9 |
| N4-C3-O5 | 111.0 |
| N4-C3-C6 | 106.9 |
| O5-C3-C6 | 110.0 |
| C3-C6-C7 | 114.3 |
| C6-C7-C8 | 120.4 |
| C6-C7-C12 | 121.0 |
| C8-C7-C12 | 118.5 |
| C7-C8-C9 | 121.0 |
| C8-C9-C10 | 120.0 |
| C9-C10-C11 | 119.6 |

NCC[C@@](N)(O)C(=O)O:

| bond | length (Å) |
| --- | --- |
| N1-C2 | 1.474 |
| C2-C3 | 1.520 |
| C3-C4 | 1.532 |
| C4-N5 | 1.455 |
| C4-O6 | 1.407 |
| C4-C7 | 1.540 |
| C7=O8 | 1.202 |
| C7-O9 | 1.334 |
| N1-H10 | 1.012 |
| N1-H11 | 1.011 |
| C2-H12 | 1.088 |
| C2-H13 | 1.092 |
| C3-H14 | 1.093 |
| C3-H15 | 1.090 |
| N5-H16 | 1.013 |
| N5-H17 | 1.014 |
| O6-H18 | 0.982 |
| O9-H19 | 0.972 |

| angle | value (degrees) |
| --- | --- |
| N1-C2-C3 | 110.1 |
| C2-C3-C4 | 112.5 |
| C3-C4-N5 | 109.3 |
| C3-C4-O6 | 112.1 |
| C3-C4-C7 | 107.9 |
| N5-C4-O6 | 109.2 |
| N5-C4-C7 | 111.1 |
| O6-C4-C7 | 107.2 |
| C4-C7-O8 | 121.9 |
| C4-C7-O9 | 115.2 |
| O8-C7-O9 | 123.0 |

NCC[C@@](N)(O)CCl:

| bond | length (Å) |
| --- | --- |
| N1-C2 | 1.469 |
| C2-C3 | 1.523 |
| C3-C4 | 1.535 |
| C4-N5 | 1.437 |
| C4-O6 | 1.418 |
| C4-C7 | 1.528 |
| C7-Cl8 | 1.782 |
| N1-H9 | 1.010 |
| N1-H10 | 1.012 |
| C2-H11 | 1.090 |
| C2-H12 | 1.094 |
| C3-H13 | 1.090 |
| C3-H14 | 1.094 |
| N5-H15 | 1.013 |
| N5-H16 | 1.012 |
| O6-H17 | 0.971 |
| C7-H18 | 1.086 |
| C7-H19 | 1.086 |

| angle | value (degrees) |
| --- | --- |
| N1-C2-C3 | 111.4 |
| C2-C3-C4 | 116.2 |
| C3-C4-N5 | 107.8 |
| C3-C4-O6 | 110.5 |
| C3-C4-C7 | 109.4 |
| N5-C4-O6 | 109.9 |
| N5-C4-C7 | 108.9 |
| O6-C4-C7 | 110.3 |
| C4-C7-Cl8 | 112.3 |